Geometry and vibrations, computed (isolated molecules, Å, at the energy minimum):

**CC(=O)CCN(C=O)C[Si](C)(C)C, C9H19NO2Si**

Harmonic vibrations (cm^-1): 22, 34, 44, 58, 88, 102, 121, 146, 152, 163, 173, 192, 199, 204, 216, 219, 275, 302, 319, 378, 388, 468, 497, 592, 607, 648, 671, 678, 706, 712, 721, 764, 780, 801, 820, 865, 880, 883, 898, 952, 1006, 1024, 1038, 1095, 1190, 1196, 1214, 1252, 1288, 1290, 1291, 1299, 1327, 1388, 1401, 1410, 1418, 1452, 1457, 1458, 1460, 1461, 1464, 1472, 1473, 1474, 1479, 1486, 1492, 1726, 1770, 2983, 3026, 3028, 3028, 3030, 3031, 3045, 3062, 3092, 3096, 3108, 3109, 3110, 3112, 3113, 3115, 3116, 3137, 3164
Zero-point energy: 708.8 kJ/mol
Entropy at 298.15 K (vibrations below 60 cm^-1 counted as 60): 567.7 J/(mol K)
Rotational constants (GHz): 1.034, 0.398, 0.336

32
CC(=O)CCN(C=O)C[Si](C)(C)C
N -0.451 -0.694 0.383
H -4.624 0.396 0.888
H -4.672 2.071 0.293
H 2.443 0.752 1.089
C 0.024 -0.352 -0.960
Si 1.909 -0.271 -1.114
H -2.426 -0.282 2.159
C -0.495 0.321 1.426
H -0.338 -1.123 -1.646
O -1.029 -2.331 1.854
C 2.620 1.011 0.045
H 2.313 -2.243 0.338
C 2.315 0.169 -2.882
H -4.434 1.716 2.027
C 2.591 -1.953 -0.677
H -0.017 1.217 1.037
H 2.192 1.998 -0.137
C -0.723 -1.968 0.729
H 1.914 1.149 -3.146
H 3.680 -1.957 -0.735
H 2.220 -2.722 -1.357
H 0.064 -0.038 2.290
H 1.900 -0.560 -3.579
H -0.458 0.578 -1.265
H 3.394 0.199 -3.037
C -2.724 1.340 0.787
C -1.918 0.634 1.853
H -0.649 -2.666 -0.118
C -4.211 1.399 1.009
H 3.699 1.086 -0.098
O -2.202 1.838 -0.188
H -1.909 1.286 2.733

**CCc1cc(C(C)(C)C)c2ccc(S)cc2c1, C16H20S**

Harmonic vibrations (cm^-1): 43, 54, 73, 105, 136, 141, 144, 172, 178, 205, 217, 242, 264, 271, 298, 329, 349, 352, 374, 388, 406, 419, 463, 480, 513, 551, 584, 638, 650, 658, 673, 756, 789, 795, 810, 834, 858, 900, 911, 914, 924, 946, 947, 950, 962, 995, 1004, 1020, 1055, 1056, 1086, 1098, 1129, 1175, 1199, 1209, 1228, 1240, 1250, 1281, 1286, 1308, 1354, 1368, 1394, 1400, 1405, 1410, 1420, 1433, 1457, 1463, 1487, 1494, 1498, 1499, 1504, 1510, 1514, 1516, 1532, 1540, 1617, 1646, 1670, 2716, 3031, 3035, 3037, 3038, 3039, 3082, 3101, 3103, 3110, 3114, 3117, 3119, 3150, 3152, 3162, 3169, 3183, 3204, 3257
Zero-point energy: 827.4 kJ/mol
Entropy at 298.15 K (vibrations below 60 cm^-1 counted as 60): 550.1 J/(mol K)
Rotational constants (GHz): 0.554, 0.290, 0.202

37
CCc1cc(C(C)(C)C)c2ccc(S)cc2c1
H 2.627 -3.022 0.128
H -1.754 1.759 -2.031
C -0.261 -1.127 1.941
C -1.167 0.955 2.840
C -0.947 2.180 0.361
H -2.185 2.283 4.941
S -2.212 3.240 4.009
H 0.724 -1.882 -1.169
H 0.316 -3.670 2.035
H 2.547 -4.424 1.196
H -0.361 -1.560 2.929
H 0.019 -1.315 -3.113
H 1.671 -0.797 -2.733
H -1.894 0.138 -2.685
H 0.855 2.586 -1.430
C -0.654 0.219 1.744
C -0.536 0.823 0.459
C 1.126 1.762 -2.083
C -1.559 2.261 2.698
H 0.766 0.000 -4.016
H 2.658 -2.796 1.874
H -1.745 3.907 1.309
C -1.241 1.010 -2.625
C 0.680 -0.452 -3.028
C 0.234 -1.867 0.905
C -1.441 2.876 1.433
H 1.210 2.150 -3.099
C 0.700 -3.284 1.090
H 2.111 1.410 -1.774
C -0.022 0.039 -0.636
H -0.881 2.701 -0.578
H 0.283 -3.909 0.298
C 2.224 -3.391 1.071
H -1.114 1.407 -3.633
C 0.126 0.596 -2.057
C 0.340 -1.263 -0.372
H -1.242 0.457 3.799

**Nc1cnc2nccc(/N=C/n3cnnn3)c2n1, C9H7N9**

Harmonic vibrations (cm^-1): 34, 46, 56, 102, 140, 162, 180, 239, 255, 314, 338, 370, 386, 420, 445, 474, 491, 546, 571, 575, 593, 618, 662, 708, 721, 724, 778, 829, 847, 875, 887, 904, 931, 954, 957, 968, 985, 1024, 1068, 1097, 1106, 1122, 1194, 1214, 1232, 1278, 1308, 1320, 1324, 1372, 1387, 1408, 1464, 1472, 1508, 1513, 1527, 1596, 1627, 1638, 1668, 1720, 3145, 3177, 3178, 3211, 3306, 3594, 3718
Zero-point energy: 464.2 kJ/mol
Entropy at 298.15 K (vibrations below 60 cm^-1 counted as 60): 491.0 J/(mol K)
Rotational constants (GHz): 0.795, 0.257, 0.200

25
Nc1cnc2nccc(/N=C/n3cnnn3)c2n1
H 2.627 1.296 -1.874
N 2.031 -1.743 2.263
C -0.956 0.481 -1.440
N -3.188 0.507 -2.297
C 0.991 -0.381 0.569
H 4.529 0.156 -0.748
H 0.733 -2.572 3.602
C -0.336 -1.357 2.133
C 0.836 -1.940 2.726
C 1.169 0.447 -0.572
H -1.611 -1.959 3.607
N -2.044 1.163 -1.997
N 0.106 1.120 -1.195
N -0.257 -0.590 1.077
C 3.522 0.013 -0.377
N -1.565 -1.646 2.655
H -1.465 3.217 -2.162
H -1.154 -0.572 -1.281
N -3.424 2.627 -2.781
C 2.452 0.652 -1.025
N -3.999 1.384 -2.762
C -2.219 2.466 -2.303
N 3.396 -0.762 0.681
C 2.146 -0.947 1.153
H -2.321 -1.060 2.348

**Nc1cnc2nccc(/N=C\n3cnnn3)c2n1, C9H7N9**

Harmonic vibrations (cm^-1): 25, 40, 67, 97, 129, 178, 200, 231, 252, 327, 344, 379, 432, 456, 463, 484, 518, 542, 554, 576, 615, 639, 665, 694, 719, 727, 773, 828, 832, 875, 880, 886, 933, 953, 954, 958, 983, 1021, 1057, 1095, 1104, 1121, 1165, 1221, 1227, 1268, 1309, 1327, 1335, 1377, 1392, 1411, 1462, 1469, 1501, 1511, 1526, 1596, 1625, 1633, 1668, 1751, 3147, 3176, 3197, 3211, 3300, 3592, 3716
Zero-point energy: 464.9 kJ/mol
Entropy at 298.15 K (vibrations below 60 cm^-1 counted as 60): 485.1 J/(mol K)
Rotational constants (GHz): 0.631, 0.403, 0.305

25
Nc1cnc2nccc(/N=C\n3cnnn3)c2n1
N 1.423 -1.132 2.288
H 2.009 -1.985 -1.996
C -0.090 1.612 0.356
C 1.904 -1.817 1.298
H 2.500 -3.150 -0.855
C -0.422 1.817 2.723
C -0.745 1.531 -1.901
N -2.622 -1.462 -1.441
C -2.006 -0.447 -0.897
N 0.231 0.709 3.014
C 1.748 -1.422 -0.077
H -0.708 1.938 -2.903
N -1.499 0.338 -1.873
H -1.921 -0.246 0.155
H 2.444 -2.729 1.531
N 2.309 -2.186 -1.058
C 0.750 0.021 1.976
H -0.836 2.362 3.561
N 1.117 -0.324 -0.405
N -0.176 2.120 -0.945
C 0.621 0.414 0.628
N -1.827 -0.232 -3.063
H -1.123 3.249 1.256
N -2.482 -1.297 -2.793
C -0.599 2.319 1.422

**CN(C)[C@H]1CC[C@H](c2ccc(C#N)cc2)CC1, C15H20N2**

Harmonic vibrations (cm^-1): 28, 39, 46, 59, 119, 131, 175, 194, 203, 215, 251, 275, 288, 323, 350, 408, 417, 432, 453, 467, 477, 501, 514, 551, 564, 571, 656, 747, 748, 799, 800, 851, 854, 857, 894, 914, 922, 973, 990, 999, 1001, 1040, 1054, 1064, 1078, 1091, 1110, 1119, 1130, 1140, 1159, 1184, 1199, 1222, 1228, 1236, 1262, 1269, 1283, 1301, 1308, 1329, 1331, 1340, 1351, 1362, 1380, 1390, 1402, 1413, 1441, 1448, 1473, 1485, 1489, 1497, 1500, 1506, 1509, 1514, 1527, 1547, 1610, 1659, 2280, 2867, 2931, 2938, 3011, 3020, 3027, 3029, 3032, 3075, 3079, 3092, 3095, 3102, 3105, 3143, 3146, 3180, 3184, 3207, 3208
Zero-point energy: 848.1 kJ/mol
Entropy at 298.15 K (vibrations below 60 cm^-1 counted as 60): 530.6 J/(mol K)
Rotational constants (GHz): 1.891, 0.162, 0.160

37
CN(C)[C@H]1CC[C@H](c2ccc(C#N)cc2)CC1
H 1.151 2.431 -0.965
H 0.344 -1.544 -2.375
C -1.921 -1.705 5.869
C 0.435 1.611 -0.986
H 1.919 0.145 -1.501
H 1.607 2.946 -2.879
H 0.935 -1.035 2.349
H 1.744 0.293 -5.133
C -2.663 -0.777 3.727
H 0.656 -1.526 0.058
H -0.180 1.984 1.046
C -0.279 -1.152 -0.371
H 2.492 -0.578 -3.782
N -2.149 -2.050 6.951
H 0.449 -1.759 4.650
C -2.382 -0.370 2.430
C 0.188 1.150 0.446
H 2.159 2.307 -4.416
C -0.340 -1.370 4.024
C -1.090 -0.454 1.909
H -3.178 0.019 1.810
H -3.667 -0.708 4.120
H -1.748 0.335 0.063
C -0.034 -0.697 -1.805
H 2.994 1.835 -2.925
H -0.984 -1.985 -0.361
C 0.935 0.482 -1.886
C -0.804 -0.011 0.498
C 1.557 -0.121 -4.144
H -0.977 -0.391 -2.267
C -1.640 -1.280 4.528
N 1.086 0.943 -3.269
H 0.809 -0.901 -4.250
C -0.076 -0.959 2.727
H -0.491 2.001 -1.418
C 2.010 2.063 -3.367
H 1.133 0.831 0.896